# Enthalpies of isomers (calculated, gas phase, 298.15 K)

## C14H19NO2 (±0.03 eV)

isomer: ΔH relative to the lowest isomer listed (eV)
- CC(=O)c1cccc(C(=O)NCC(C)(C)C)c1: 0.000
- CC(=O)NCC(=O)c1cccc(C(C)(C)C)c1: 0.060
- CC(=O)Nc1cccc(C(=O)CC(C)(C)C)c1: 0.067
- CC(=O)CC(=O)Nc1cccc(C(C)(C)C)c1: 0.087
- CC(=O)CNC(=O)c1cccc(C(C)(C)C)c1: 0.097
- CC(=O)[C@H](NC(=O)c1ccccc1)C(C)(C)C: 0.123

## C12H17NO (±0.01 eV)

- NC[C@H]1CO[C@H](Cc2ccccc2)C1: 0.000
- NC[C@H]1CO[C@@H](Cc2ccccc2)C1: 0.003

## C14H11F3N2O2 (±0.04 eV)

- CCC(=O)c1ccc(C(N)=O)c2ccnc(C(F)(F)F)c12: 0.000
- NNc1cccc(C(=O)c2ccccc2)c1OC(F)(F)F: 1.386